Isomers of C18H29N, calculated (gas phase, 298.15 K, machine-learned potential, ±0.013 eV)

{"isomer": "C[C@H]1CCC[C@H]1C#C[C@H]1CCCN[C@H]2CCCC[C@H]12", "relative_enthalpy_ev": 0.000}
{"isomer": "C[C@H]1CCC[C@H]1C#C[C@@H]1CCCN[C@H]2CCCC[C@@H]12", "relative_enthalpy_ev": 0.053}
{"isomer": "C[C@H]1CCC[C@H]1C#C[C@H]1CCCN[C@@H]2CCCC[C@H]12", "relative_enthalpy_ev": 0.082}
{"isomer": "C[C@H]1CCC[C@H]1C#C[C@H]1CCCN[C@@H]2CCCC[C@@H]12", "relative_enthalpy_ev": 0.132}